Computed conformers (gas phase, atoms numbered as in the SMILES, hydrogens last, machine-learned potential, ±0.4 kJ/mol)

O=C(O)[C@@H]1C[C@@H](CCO)CC[C@@H]1C(=O)N1CCCC1:

conformer	shape	relative energy (kJ/mol)
1	O1-C2-O3-H20 -179°; O1-C2-C4-C5 -12°; C5-C6-C7-C8 -173°; C6-C7-C8-O9 174°; C7-C8-O9-H29 59°; C2 on C4 axial; C7 on C6 equatorial; C13 on C12 equatorial; hydrogen bond O3-H···O14 1.59 Å	0.0
2	O1-C2-O3-H20 -178°; O1-C2-C4-C5 -14°; C5-C6-C7-C8 47°; C6-C7-C8-O9 60°; C7-C8-O9-H29 64°; C2 on C4 axial; C7 on C6 equatorial; C13 on C12 equatorial; hydrogen bond O3-H···O14 1.58 Å	1.2
3	O1-C2-O3-H20 6°; O1-C2-C4-C5 32°; C5-C6-C7-C8 -175°; C6-C7-C8-O9 177°; C7-C8-O9-H29 -61°; C2 on C4 axial; C7 on C6 equatorial; C13 on C12 equatorial	10.3
4	O1-C2-O3-H20 6°; O1-C2-C4-C5 34°; C5-C6-C7-C8 -175°; C6-C7-C8-O9 -81°; C7-C8-O9-H29 180°; C2 on C4 axial; C7 on C6 equatorial; C13 on C12 equatorial	13.2
5	O1-C2-O3-H20 6°; O1-C2-C4-C5 31°; C5-C6-C7-C8 67°; C6-C7-C8-O9 -180°; C7-C8-O9-H29 56°; C2 on C4 axial; C7 on C6 equatorial; C13 on C12 equatorial	16.0

O=C(O)[C@@H]1C[C@H](CCO)CC[C@@H]1C(=O)N1CCCC1:

conformer	shape	relative energy (kJ/mol)
1	O1-C2-O3-H20 0°; O1-C2-C4-C5 138°; C5-C6-C7-C8 176°; C6-C7-C8-O9 -57°; C7-C8-O9-H29 -178°; C2 on C4 equatorial; C7 on C6 equatorial; C13 on C12 axial	0.0
2	O1-C2-O3-H20 -2°; O1-C2-C4-C5 155°; C5-C6-C7-C8 58°; C6-C7-C8-O9 57°; C7-C8-O9-H29 179°; C2 on C4 equatorial; C7 on C6 equatorial; C13 on C12 axial	0.1
3	O1-C2-O3-H20 -1°; O1-C2-C4-C5 35°; C5-C6-C7-C8 -45°; C6-C7-C8-O9 -60°; C7-C8-O9-H29 73°; C2 on C4 equatorial; C7 on C6 equatorial; C13 on C12 axial; hydrogen bond O9-H···O14 1.99 Å	4.2
4	O1-C2-O3-H20 -1°; O1-C2-C4-C5 156°; C5-C6-C7-C8 173°; C6-C7-C8-O9 -172°; C7-C8-O9-H29 -175°; C2 on C4 equatorial; C7 on C6 equatorial; C13 on C12 axial	4.6
5	O1-C2-O3-H20 2°; O1-C2-C4-C5 -22°; C5-C6-C7-C8 64°; C6-C7-C8-O9 172°; C7-C8-O9-H29 64°; C2 on C4 equatorial; C7 on C6 equatorial; C13 on C12 axial	5.5

O=C(O)[C@@H]1C[C@H](CCO)CC[C@H]1C(=O)N1CCCC1:

conformer	shape	relative energy (kJ/mol)
1	O1-C2-O3-H20 1°; O1-C2-C4-C5 105°; C5-C6-C7-C8 178°; C6-C7-C8-O9 -57°; C7-C8-O9-H29 -178°; C2 on C4 equatorial; C7 on C6 equatorial; C13 on C12 equatorial	0.0
2	O1-C2-O3-H20 173°; O1-C2-C4-C5 19°; C5-C6-C7-C8 66°; C6-C7-C8-O9 173°; C7-C8-O9-H29 66°; C2 on C4 equatorial; C7 on C6 equatorial; C13 on C12 equatorial; hydrogen bond O3-H···O14 1.81 Å	3.5
3	O1-C2-O3-H20 1°; O1-C2-C4-C5 110°; C5-C6-C7-C8 -48°; C6-C7-C8-O9 -60°; C7-C8-O9-H29 -62°; C2 on C4 equatorial; C7 on C6 equatorial; C13 on C12 equatorial	6.9
4	O1-C2-O3-H20 -2°; O1-C2-C4-C5 -70°; C5-C6-C7-C8 64°; C6-C7-C8-O9 58°; C7-C8-O9-H29 64°; C2 on C4 equatorial; C7 on C6 equatorial; C13 on C12 equatorial	9.6
5	O1-C2-O3-H20 0°; O1-C2-C4-C5 109°; C5-C6-C7-C8 -83°; C6-C7-C8-O9 64°; C7-C8-O9-H29 -77°; C2 on C4 equatorial; C7 on C6 equatorial; C13 on C12 equatorial	11.7

CCNS(=O)(=O)CCO:

conformer	shape	relative energy (kJ/mol)
1	C1-C2-N3-S4 85°; C2-N3-S4-O5 -151°; N3-S4-C7-C8 -169°; S4-C7-C8-O9 75°; C7-C8-O9-H20 -58°; hydrogen bond O9-H···O6 2.07 Å	0.0
2	C1-C2-N3-S4 174°; C2-N3-S4-O5 21°; N3-S4-C7-C8 167°; S4-C7-C8-O9 -76°; C7-C8-O9-H20 59°; hydrogen bond O9-H···O5 2.07 Å	0.9
3	C1-C2-N3-S4 177°; C2-N3-S4-O5 26°; N3-S4-C7-C8 -58°; S4-C7-C8-O9 76°; C7-C8-O9-H20 -57°	1.2
4	C1-C2-N3-S4 157°; C2-N3-S4-O5 -49°; N3-S4-C7-C8 69°; S4-C7-C8-O9 71°; C7-C8-O9-H20 -54°; hydrogen bond O9-H···O6 2.03 Å	1.5
5	C1-C2-N3-S4 -168°; C2-N3-S4-O5 46°; N3-S4-C7-C8 -72°; S4-C7-C8-O9 66°; C7-C8-O9-H20 -176°	2.2

N[C@@H](C[C@@H]1CO1)c1ccccc1:

conformer	shape	relative energy (kJ/mol)
1	H13-N1-C2-C3 169°; N1-C2-C3-C4 -72°; C2-C3-C4-C5 142°; N1-C2-C7-C8 -37°; hydrogen bond N1-H···O6 2.21 Å	0.0
2	H13-N1-C2-C3 62°; N1-C2-C3-C4 -178°; C2-C3-C4-C5 139°; N1-C2-C7-C8 -42°	0.0
3	H13-N1-C2-C3 -63°; N1-C2-C3-C4 -176°; C2-C3-C4-C5 136°; N1-C2-C7-C8 129°	4.0
4	H13-N1-C2-C3 -58°; N1-C2-C3-C4 -172°; C2-C3-C4-C5 -94°; N1-C2-C7-C8 -54°	5.8
5	H13-N1-C2-C3 -65°; N1-C2-C3-C4 -63°; C2-C3-C4-C5 -98°; N1-C2-C7-C8 115°	7.6

N[C@@H](C[C@H]1CO1)c1ccccc1:

conformer	shape	relative energy (kJ/mol)
1	H13-N1-C2-C3 70°; N1-C2-C3-C4 -59°; C2-C3-C4-C5 -135°; N1-C2-C7-C8 140°	0.0
2	H13-N1-C2-C3 -170°; N1-C2-C3-C4 75°; C2-C3-C4-C5 -136°; N1-C2-C7-C8 146°; hydrogen bond N1-H···O6 2.22 Å	0.3
3	H13-N1-C2-C3 60°; N1-C2-C3-C4 61°; C2-C3-C4-C5 94°; N1-C2-C7-C8 153°	1.4
4	H13-N1-C2-C3 60°; N1-C2-C3-C4 179°; C2-C3-C4-C5 89°; N1-C2-C7-C8 134°	2.3
5	H13-N1-C2-C3 174°; N1-C2-C3-C4 -64°; C2-C3-C4-C5 -143°; N1-C2-C7-C8 123°	2.7